Reaction energies (computed, isolated molecules, 298.15 K, machine-learned potential, ±0.6 kcal/mol)

| reaction | type | heat of reaction (kcal/mol) |
| --- | --- | --- |
| CC(Br)c1nc(CS)ns1 -> C=Cc1nc(CS)ns1 + Br (hydrogen bromide) | reverse of the addition of hydrogen bromide to the C=C bond | 14.9 |